# Geometry, calculated (gas phase, Å, at the energy minimum)

## COCC(OC)(OC)C(C)C, C8H18O3

Rotational constants (GHz): 1.268, 0.932, 0.736

29
COCC(OC)(OC)C(C)C
C 0.1671 -0.2640 -0.3612
H 0.3339 3.1288 1.7995
O -0.7854 -0.2248 -1.3898
C 1.4444 -1.9886 -1.4376
H -0.5611 -2.1688 0.1255
H 0.5050 0.5868 -2.8041
C -0.5166 0.6927 -2.4356
H 0.6725 -0.6407 2.4629
H -1.2132 0.4550 -3.2345
H 1.1136 1.6377 -0.5958
O 1.4258 -0.6985 -0.8542
H 2.3727 -2.0548 -1.9981
H 0.6009 -2.1281 -2.1139
H -1.6587 0.0755 1.8588
H 0.2291 -2.3384 2.4189
O -0.6343 1.8551 0.4816
H 1.4323 -2.7753 -0.6808
C -1.7547 -0.8129 1.2384
H 1.1659 1.0099 1.0501
H -2.1569 -1.6190 1.8529
H 1.5786 -1.7541 1.4375
H 0.2181 3.7090 0.1245
H -2.4617 -0.5948 0.4424
C 0.5242 1.1228 0.1707
C -0.4016 -1.2396 0.6780
H -1.2333 3.6639 1.1520
C -0.3047 3.1551 0.9111
C 0.5847 -1.5088 1.8085
H -0.6865 1.7191 -2.1078

## COCC(OC)(OC)C(F)F, C6H12F2O3

Rotational constants (GHz): 1.313, 0.948, 0.728

23
COCC(OC)(OC)C(F)F
O -0.5744 1.8551 0.1646
H -0.2651 -3.2597 -0.5740
C 0.5985 -2.7489 -0.1468
H 1.8583 1.4214 0.1039
O 0.2090 -1.5696 0.5437
F -1.6700 0.2797 -1.8840
H 1.0582 -3.3955 0.5936
H 1.3223 -2.5238 -0.9299
C 2.0918 0.4462 -0.3206
O 0.9810 -0.0613 -1.0478
H 2.8996 0.5470 -1.0382
C -1.0523 2.8223 1.0708
H -2.0805 2.6054 1.3738
F -2.1970 -1.4618 -0.6846
H -0.4249 2.8689 1.9669
H 2.3902 -0.2449 0.4682
H 0.0817 0.5316 1.6110
H -1.5862 0.2933 1.0717
H -0.7697 -1.4745 -2.0789
C -0.5822 0.5782 0.7405
C -1.1682 -0.8259 -1.3006
H -1.0233 3.7805 0.5614
C -0.0967 -0.4637 -0.2645

## COCC(OC)(OC)[N+](=O)[O-], C5H11NO5

Rotational constants (GHz): 1.473, 0.911, 0.849

22
COCC(OC)(OC)[N+](=O)[O-]
O 0.4838 -0.7323 2.2698
C 2.8621 0.8073 0.3741
H -0.4718 0.4430 -1.7728
O 1.5898 1.0893 -0.2121
C 0.6192 0.1616 0.0285
H 0.7754 -3.0559 -0.4362
H 3.4841 1.6627 0.1371
C -2.9521 0.5668 -0.6067
H -0.4922 -2.0577 -1.1865
O -0.1492 1.3194 1.9620
O 1.0875 -1.0850 -0.2462
H -3.0555 0.5685 -1.6952
H 3.2890 -0.0999 -0.0431
H -3.7645 -0.0040 -0.1691
H 2.7733 0.7095 1.4566
C -0.6273 0.6296 -0.7048
O -1.7470 -0.0552 -0.2110
H -0.7138 1.7043 -0.5369
H -0.4343 -2.2438 0.5820
H -2.9923 1.5961 -0.2423
N 0.2756 0.2456 1.5760
C 0.1601 -2.1700 -0.3234

## COCC(OC)(OC)c1ccc(C)cc1, C12H18O3

Rotational constants (GHz): 0.883, 0.411, 0.347

33
COCC(OC)(OC)c1ccc(C)cc1
C 0.8077 0.8644 0.2876
H -3.6406 -0.0676 -0.7000
H 1.8740 -0.4880 3.9374
C -0.9663 -1.8768 -1.6832
C -1.6002 0.3977 -0.2453
C 3.1672 1.1431 0.2443
H 3.4264 0.6064 1.1577
H -3.1118 -3.3720 -2.2741
H 1.5815 -2.1559 3.3946
H 0.2094 -1.0702 3.7108
H -3.5876 -1.9639 -3.2151
H 1.0798 -1.4095 -1.2156
H 0.1600 3.8330 -0.9297
H 3.9724 1.0313 -0.4756
H 1.4724 2.7795 -1.5063
H -4.3225 -2.2531 -1.6432
C 0.0471 -1.1148 -1.1116
H -0.2174 2.2740 -1.6972
H -1.8484 1.2904 0.3135
O 1.2842 -0.7587 1.9686
H -0.1520 0.7137 2.1904
C 1.2318 -1.1301 3.3260
H -0.7106 -2.7712 -2.2375
C -3.3919 -2.3225 -2.2037
H 3.0252 2.2018 0.4666
O 0.5074 2.2434 0.2542
C 0.4829 2.8035 -1.0500
H 1.5267 1.2718 2.2799
C -0.2633 0.0339 -0.3924
C 0.8538 0.5632 1.7846
O 2.0149 0.5842 -0.3623
C -2.3053 -1.5147 -1.5525
C -2.6070 -0.3662 -0.8208